**Conformers, computed (gas phase, atoms numbered as in the SMILES, hydrogens last, ±0.4 kJ/mol)**

OCC[C@]12CCCO[C@H]1CCC2

{"conformer": "1", "shape": "H13-O1-C2-C3 -55°; O1-C2-C3-C4 65°; C2-C3-C4-C5 57°; C3 on C4 axial; C12 on C4 equatorial; C10 on C9 axial; hydrogen bond O1-H···O8 1.89 Å", "relative_energy_kj_per_mol": 0.0}
{"conformer": "2", "shape": "H13-O1-C2-C3 -54°; O1-C2-C3-C4 64°; C2-C3-C4-C5 57°; C3 on C4 axial; C12 on C4 equatorial; C10 on C9 axial; hydrogen bond O1-H···O8 1.86 Å", "relative_energy_kj_per_mol": 3.2}
{"conformer": "3", "shape": "H13-O1-C2-C3 177°; O1-C2-C3-C4 75°; C2-C3-C4-C5 -62°; C3 on C4 equatorial; C12 on C4 axial; C10 on C9 equatorial", "relative_energy_kj_per_mol": 3.7}
{"conformer": "4", "shape": "H13-O1-C2-C3 43°; O1-C2-C3-C4 -79°; C2-C3-C4-C5 149°; C3 on C4 axial; C12 on C4 equatorial; C10 on C9 axial; hydrogen bond O1-H···O8 1.99 Å", "relative_energy_kj_per_mol": 4.2}
{"conformer": "5", "shape": "H13-O1-C2-C3 63°; O1-C2-C3-C4 76°; C2-C3-C4-C5 -57°; C3 on C4 equatorial; C12 on C4 axial; C10 on C9 equatorial", "relative_energy_kj_per_mol": 4.3}

OCC[C@]12CCCO[C@@H]1CCC2

{"conformer": "1", "shape": "H13-O1-C2-C3 -59°; O1-C2-C3-C4 69°; C2-C3-C4-C5 64°; C3 on C4 axial; C12 on C4 equatorial; C10 on C9 equatorial; hydrogen bond O1-H···O8 1.83 Å", "relative_energy_kj_per_mol": 0.0}
{"conformer": "2", "shape": "H13-O1-C2-C3 -178°; O1-C2-C3-C4 -59°; C2-C3-C4-C5 -44°; C3 on C4 axial; C12 on C4 equatorial; C10 on C9 equatorial", "relative_energy_kj_per_mol": 0.3}
{"conformer": "3", "shape": "H13-O1-C2-C3 -59°; O1-C2-C3-C4 -169°; C2-C3-C4-C5 -49°; C3 on C4 axial; C12 on C4 equatorial; C10 on C9 equatorial", "relative_energy_kj_per_mol": 1.2}
{"conformer": "4", "shape": "H13-O1-C2-C3 176°; O1-C2-C3-C4 83°; C2-C3-C4-C5 -55°; C3 on C4 axial; C12 on C4 equatorial; C10 on C9 equatorial", "relative_energy_kj_per_mol": 2.6}

C#CCCO[SiH3]

{"conformer": "1", "shape": "C2-C3-C4-O5 -180°; C3-C4-O5-Si6 -180°", "relative_energy_kj_per_mol": 0.0}
{"conformer": "2", "shape": "C2-C3-C4-O5 180°; C3-C4-O5-Si6 102°", "relative_energy_kj_per_mol": 2.1}
{"conformer": "3", "shape": "C2-C3-C4-O5 66°; C3-C4-O5-Si6 -159°", "relative_energy_kj_per_mol": 3.3}
{"conformer": "4", "shape": "C2-C3-C4-O5 63°; C3-C4-O5-Si6 98°", "relative_energy_kj_per_mol": 6.5}